**Computed conformers (gas phase, atoms numbered as in the SMILES, hydrogens last, machine-learned potential, ±0.4 kJ/mol)**

CC(=O)O/C=C\C=C\[SiH3]

| conformer | shape | ΔE (kJ/mol) |
| --- | --- | --- |
| 1 | C1-C2-O4-C5 180°; C2-O4-C5-C6 -180°; C5-C6-C7-C8 -180° | 0.00 |
| 2 | C1-C2-O4-C5 180°; C2-O4-C5-C6 -177°; C5-C6-C7-C8 -3° | 11.49 |

C/C=C/C=C/C=C/F

| conformer | shape | ΔE (kJ/mol) |
| --- | --- | --- |
| 1 | C2-C3-C4-C5 -180°; C4-C5-C6-C7 -180° | 0.00 |
| 2 | C2-C3-C4-C5 -179°; C4-C5-C6-C7 37° | 12.35 |
| 3 | C2-C3-C4-C5 -30°; C4-C5-C6-C7 180° | 13.16 |
| 4 | C2-C3-C4-C5 -33°; C4-C5-C6-C7 -38° | 24.29 |

O=C(Nc1cc(C(=O)C2CCCCCC2)c[nH]1)c1ccno1

| conformer | shape | ΔE (kJ/mol) |
| --- | --- | --- |
| 1 | O1-C2-N3-C4 -1°; C2-N3-C4-C5 180°; C5-C6-C7-O8 1°; C6-C7-C9-C10 86°; O1-C2-C18-C19 -1°; hydrogen bond N17-H···O1 2.03 Å | 0.00 |
| 2 | O1-C2-N3-C4 0°; C2-N3-C4-C5 -180°; C5-C6-C7-O8 -4°; C6-C7-C9-C10 -79°; O1-C2-C18-C19 1°; hydrogen bond N17-H···O1 2.03 Å | 1.23 |
| 3 | O1-C2-N3-C4 0°; C2-N3-C4-C5 -179°; C5-C6-C7-O8 2°; C6-C7-C9-C10 -57°; O1-C2-C18-C19 1°; hydrogen bond N17-H···O1 2.03 Å | 9.20 |
| 4 | O1-C2-N3-C4 1°; C2-N3-C4-C5 180°; C5-C6-C7-O8 -178°; C6-C7-C9-C10 -58°; O1-C2-C18-C19 1°; hydrogen bond N17-H···O1 2.04 Å | 10.97 |
| 5 | O1-C2-N3-C4 0°; C2-N3-C4-C5 -180°; C5-C6-C7-O8 3°; C6-C7-C9-C10 -152°; O1-C2-C18-C19 0°; hydrogen bond N17-H···O1 2.04 Å | 15.29 |

C/C(=C/C(C)(C)C)P(C)C

| conformer | shape | ΔE (kJ/mol) |
| --- | --- | --- |
| 1 | C2-C3-C4-C5 -177°; C1-C2-P8-C9 -70° | 0.00 |
| 2 | C2-C3-C4-C5 2°; C1-C2-P8-C9 -74° | 7.12 |